Bonds broken and formed, calculated (isolated molecules, 298.15 K, bond dissociation enthalpies in kcal/mol, ±0.6 kcal/mol)

CC(C)CC=CCC(=O)N=[N+]=[N-] + Cl → CC(C)CC=CCl + CC(=O)N=[N+]=[N-]; broken C-C in CC(C)CC=CCC(=O)N=[N+]=[N-] 96.4, Cl-H in Cl 103.0; formed C-Cl in CC(C)CC=CCl 95.8, C-H in CC(=O)N=[N+]=[N-] 97.6; ΔH 199.4 - 193.4 = 6.0 kcal/mol